Bond strengths, computed (isolated molecules, 298.15 K, some bonds left out, ±0.5 kcal/mol)

CC(=O)Nc1cc(Cc2ccccc2)on1:

bond: radicals formed, bond dissociation enthalpy (kcal/mol)
- C-C: [CH3] + O=[C]Nc1cc(Cc2ccccc2)on1, 89.5
- C-N: C[C]=O + [NH]c1cc(Cc2ccccc2)on1, 85.9
- C-N: CC([NH])=O + [c]1cc(Cc2ccccc2)on1, 115.0
- C-C: CC(=O)Nc1c[c]on1 + [CH2]c1ccccc1, 99.1
- C-C: [CH2]c1cc(NC(C)=O)no1 + [c]1ccccc1, 89.8
- C-H: [CH2]C(=O)Nc1cc(Cc2ccccc2)on1 + [H], 98.1
- N-H: CC(=O)[N]c1cc(Cc2ccccc2)on1 + [H], 102.1
- C-H: CC(=O)Nc1[c]c(Cc2ccccc2)on1 + [H], 122.0
- C-H: CC(=O)Nc1cc([CH]c2ccccc2)on1 + [H], 80.0
- C-H: CC(=O)Nc1cc(Cc2[c]cccc2)on1 + [H], 112.8
- C-H: CC(=O)Nc1cc(Cc2c[c]ccc2)on1 + [H], 112.7
- C-H: CC(=O)Nc1cc(Cc2cc[c]cc2)on1 + [H], 112.9

CC(=O)Nc1cc(N)no1:

- C-C: [CH3] + Nc1cc(N[C]=O)on1, 90.1
- C-N: C[C]=O + [NH]c1cc(N)no1, 78.5
- C-N: CC([NH])=O + Nc1c[c]on1, 117.6
- C-N: CC(=O)Nc1c[c]no1 + [NH2], 110.0
- C-H: [CH2]C(=O)Nc1cc(N)no1 + [H], 97.9
- N-H: CC(=O)[N]c1cc(N)no1 + [H], 93.8
- C-H: CC(=O)Nc1[c]c(N)no1 + [H], 122.5
- N-H: CC(=O)Nc1cc([NH])no1 + [H], 95.1

CC(=O)Nc1cc(O)no1:

- C-C: [CH3] + O=[C]Nc1cc(O)no1, 90.3
- C-N: C[C]=O + [NH]c1cc(O)no1, 78.7
- C-N: CC([NH])=O + Oc1c[c]on1, 117.8
- C-O: CC(=O)Nc1c[c]no1 + [OH], 117.1
- C-H: [CH2]C(=O)Nc1cc(O)no1 + [H], 97.9
- N-H: CC(=O)[N]c1cc(O)no1 + [H], 94.5
- C-H: CC(=O)Nc1[c]c(O)no1 + [H], 123.7
- O-H: CC(=O)Nc1cc([O])no1 + [H], 92.2

CC(=O)Nc1cc(OC(C)=O)no1:

- C-C: [CH3] + CC(=O)Oc1cc(N[C]=O)on1, 90.2
- C-N: C[C]=O + CC(=O)Oc1cc([NH])on1, 77.8
- C-N: CC([NH])=O + CC(=O)Oc1c[c]on1, 117.2
- C-O: CC(=O)Nc1c[c]no1 + CC([O])=O, 101.5
- C-O: CC(=O)Nc1cc([O])no1 + C[C]=O, 76.8
- C-C: CC(=O)Nc1cc(O[C]=O)no1 + [CH3], 93.8
- C-H: [CH2]C(=O)Nc1cc(OC(C)=O)no1 + [H], 97.5
- N-H: CC(=O)[N]c1cc(OC(C)=O)no1 + [H], 93.4
- C-H: CC(=O)Nc1[c]c(OC(C)=O)no1 + [H], 122.2
- C-H: [CH2]C(=O)Oc1cc(NC(C)=O)on1 + [H], 98.1

CC(=O)Nc1cc(S(C)(=O)=O)no1:

- C-C: [CH3] + CS(=O)(=O)c1cc(N[C]=O)on1, 91.1
- C-N: C[C]=O + CS(=O)(=O)c1cc([NH])on1, 80.2
- C-N: CC([NH])=O + CS(=O)(=O)c1c[c]on1, 118.5
- C-S: CC(=O)Nc1c[c]no1 + C[S](=O)=O, 80.9
- C-S: CC(=O)Nc1cc([S](=O)=O)no1 + [CH3], 75.4
- C-H: [CH2]C(=O)Nc1cc(S(C)(=O)=O)no1 + [H], 98.0
- N-H: CC(=O)[N]c1cc(S(C)(=O)=O)no1 + [H], 96.0
- C-H: CC(=O)Nc1[c]c(S(C)(=O)=O)no1 + [H], 124.5
- C-H: [CH2]S(=O)(=O)c1cc(NC(C)=O)on1 + [H], 105.1

CC(=O)Nc1cc(S)on1:

- C-C: [CH3] + O=[C]Nc1cc(S)on1, 89.8
- C-S: CC(=O)Nc1c[c]on1 + [SH], 93.2
- C-H: [CH2]C(=O)Nc1cc(S)on1 + [H], 98.1
- N-H: CC(=O)[N]c1cc(S)on1 + [H], 102.6
- S-H: CC(=O)Nc1cc([S])on1 + [H], 78.3

CC(=O)Oc1cc(C(=O)O)on1:

- C-C: [CH3] + O=[C]Oc1cc(C(=O)O)on1, 95.5
- C-O: C[C]=O + [O]c1cc(C(=O)O)on1, 80.1
- C-O: CC([O])=O + O=C(O)c1c[c]no1, 102.9
- C-C: CC(=O)Oc1c[c]on1 + O=[C]O, 108.2
- C-O: CC(=O)Oc1cc([C]=O)on1 + [OH], 109.5
- C-H: [CH2]C(=O)Oc1cc(C(=O)O)on1 + [H], 98.4
- C-H: CC(=O)Oc1[c]c(C(=O)O)on1 + [H], 122.5
- O-H: CC(=O)Oc1cc(C([O])=O)on1 + [H], 111.6

CC(=O)Oc1cc(C(C)C)on1:

- C-C: [CH3] + CC(C)c1cc(O[C]=O)no1, 94.9
- C-O: C[C]=O + CC(C)c1cc([O])no1, 77.6
- C-O: CC([O])=O + CC(C)c1c[c]no1, 102.8
- C-C: CC(=O)Oc1c[c]on1 + C[CH]C, 110.8
- C-C: C[CH]c1cc(OC(C)=O)no1 + [CH3], 76.8
- C-H: [CH2]C(=O)Oc1cc(C(C)C)on1 + [H], 98.5
- C-H: CC(=O)Oc1[c]c(C(C)C)on1 + [H], 121.5
- C-H: C[C](C)c1cc(OC(C)=O)no1 + [H], 84.7
- C-H: [CH2]C(C)c1cc(OC(C)=O)no1 + [H], 102.7